Computed positions (Å), relaxed molecules. Atoms in the order of the SMILES, hydrogens last

| atom | x (Å) | y (Å) | z (Å) |
| --- | --- | --- | --- |
| F1 | -1.967 | -0.085 | 1.642 |
| C2 | -1.897 | 0.400 | 0.388 |
| C3 | -0.867 | 0.142 | -0.404 |
| C4 | 0.324 | -0.675 | -0.014 |
| C5 | 1.603 | 0.130 | -0.072 |
| F6 | 1.820 | 0.565 | -1.374 |
| H7 | -2.758 | 0.994 | 0.129 |
| H8 | -0.894 | 0.576 | -1.392 |
| H9 | 0.202 | -1.058 | 0.999 |
| H10 | 0.426 | -1.531 | -0.682 |
| H11 | 1.543 | 1.014 | 0.561 |
| H12 | 2.463 | -0.472 | 0.218 |

Bonds of each atom but hydrogen, with their lengths:
F1: C2 1.346
C2: F1 1.346, C3 1.325, H7 1.078
C3: C2 1.325, C4 1.496, H8 1.079
C4: C3 1.496, C5 1.512, H9 1.090, H10 1.091
C5: C4 1.512, F6 1.390, H11 1.089, H12 1.089
F6: C5 1.390

Double bond: C2=C3

SMILES: F/C=C\CCF

| atom | x (Å) | y (Å) | z (Å) |
| --- | --- | --- | --- |
| C1 | -2.415 | 0.759 | 3.595 |
| O2 | -1.957 | 1.626 | 2.549 |
| C3 | -1.131 | 1.048 | 1.672 |
| O4 | -0.764 | -0.096 | 1.738 |
| C5 | -0.710 | 2.042 | 0.607 |
| N6 | 0.099 | 1.437 | -0.416 |
| C7 | 1.512 | 1.294 | -0.124 |
| C8 | -0.577 | 0.737 | -1.376 |
| O9 | -1.796 | 0.726 | -1.408 |
| C10 | 0.235 | 0.001 | -2.425 |
| C11 | 0.782 | -1.280 | -1.902 |
| C12 | 0.625 | -1.960 | -0.739 |
| C13 | 1.412 | -3.152 | -0.868 |
| C14 | 1.981 | -3.099 | -2.094 |
| O15 | 1.611 | -1.960 | -2.745 |
| H16 | -2.979 | -0.068 | 3.173 |
| H17 | -1.570 | 0.368 | 4.157 |
| H18 | -3.045 | 1.374 | 4.226 |
| H19 | -1.609 | 2.465 | 0.168 |
| H20 | -0.149 | 2.844 | 1.089 |
| H21 | 1.671 | 0.610 | 0.711 |
| H22 | 1.924 | 2.271 | 0.127 |
| H23 | 2.044 | 0.908 | -0.986 |
| H24 | 1.049 | 0.624 | -2.802 |
| H25 | -0.448 | -0.189 | -3.251 |
| H26 | 0.032 | -1.644 | 0.103 |
| H27 | 1.533 | -3.937 | -0.144 |
| H28 | 2.642 | -3.751 | -2.634 |

Bonds of each atom but hydrogen, with their lengths:
C1: O2 1.434, H16 1.086, H17 1.088, H18 1.083
O2: C1 1.434, C3 1.336
C3: O2 1.336, O4 1.203, C5 1.516
O4: C3 1.203
C5: C3 1.516, N6 1.438, H19 1.086, H20 1.091
N6: C5 1.438, C7 1.450, C8 1.367
C7: N6 1.450, H21 1.091, H22 1.090, H23 1.084
C8: N6 1.367, O9 1.219, C10 1.517
O9: C8 1.219
C10: C8 1.517, C11 1.488, H24 1.092, H25 1.089
C11: C10 1.488, C12 1.356, O15 1.364
C12: C11 1.356, C13 1.434, H26 1.077
C13: C12 1.434, C14 1.353, H27 1.075
C14: C13 1.353, O15 1.363, H28 1.074
O15: C11 1.364, C14 1.363

Double bonds: C3=O4, C8=O9
Aromatic bonds: C11:C12, C11:O15, C12:C13, C13:C14, C14:O15

SMILES: COC(=O)CN(C)C(=O)Cc1ccco1

| atom | x (Å) | y (Å) | z (Å) |
| --- | --- | --- | --- |
| C1 | 1.133 | -1.994 | -0.109 |
| S2 | 0.662 | -0.553 | -1.081 |
| C3 | 0.185 | 0.563 | 0.261 |
| C4 | -0.144 | 1.922 | -0.332 |
| N5 | -0.920 | 0.035 | 1.087 |
| N6 | -1.970 | -0.148 | 0.460 |
| N7 | -2.974 | -0.361 | -0.019 |
| H8 | 0.289 | -2.355 | 0.474 |
| H9 | 1.967 | -1.760 | 0.548 |
| H10 | 1.438 | -2.761 | -0.815 |
| H11 | 1.017 | 0.638 | 0.958 |
| H12 | -0.420 | 2.613 | 0.462 |
| H13 | 0.716 | 2.318 | -0.868 |
| H14 | -0.978 | 1.841 | -1.030 |

Bonds of each atom but hydrogen, with their lengths:
C1: S2 1.801, H8 1.087, H9 1.087, H10 1.086
S2: C1 1.801, C3 1.809
C3: S2 1.809, C4 1.519, N5 1.477, H11 1.088
C4: C3 1.519, H12 1.088, H13 1.088, H14 1.091
N5: C3 1.477, N6 1.237
N6: N5 1.237, N7 1.133
N7: N6 1.133

Double bonds: N5=N6, N6=N7

SMILES: CS[C@@H](C)N=[N+]=[N-]

| atom | x (Å) | y (Å) | z (Å) |
| --- | --- | --- | --- |
| C1 | -0.582 | -2.459 | -1.180 |
| O2 | -0.382 | -1.908 | 0.116 |
| C3 | -0.735 | -0.555 | 0.230 |
| O4 | -2.056 | -0.318 | -0.160 |
| C5 | -0.546 | -0.215 | 1.704 |
| O6 | -1.589 | -0.899 | 2.410 |
| C7 | -1.528 | -0.813 | 3.746 |
| F8 | -2.571 | -1.444 | 4.249 |
| F9 | -1.552 | 0.454 | 4.176 |
| F10 | -0.418 | -1.365 | 4.241 |
| C11 | 0.172 | 0.336 | -0.599 |
| C12 | 1.539 | 0.061 | -0.624 |
| C13 | 2.405 | 0.871 | -1.341 |
| C14 | 1.900 | 1.968 | -2.041 |
| C15 | 2.790 | 2.809 | -2.790 |
| N16 | 3.508 | 3.486 | -3.396 |
| C17 | 0.534 | 2.249 | -2.018 |
| C18 | -0.326 | 1.434 | -1.294 |
| H19 | -0.222 | -3.482 | -1.127 |
| H20 | -0.015 | -1.912 | -1.936 |
| H21 | -1.636 | -2.452 | -1.451 |
| H22 | -2.622 | -0.738 | 0.497 |
| H23 | -0.649 | 0.859 | 1.849 |
| H24 | 0.428 | -0.560 | 2.041 |
| H25 | 1.918 | -0.803 | -0.095 |
| H26 | 3.465 | 0.660 | -1.367 |
| H27 | 0.154 | 3.100 | -2.564 |
| H28 | -1.385 | 1.639 | -1.276 |

Bonds of each atom but hydrogen, with their lengths:
C1: O2 1.422, H19 1.086, H20 1.092, H21 1.088
O2: C1 1.422, C3 1.403
C3: O2 1.403, O4 1.398, C5 1.524, C11 1.518
O4: C3 1.398, H22 0.964
C5: C3 1.524, O6 1.433, H23 1.089, H24 1.087
O6: C5 1.433, C7 1.340
C7: O6 1.340, F8 1.319, F9 1.338, F10 1.335
F8: C7 1.319
F9: C7 1.338
F10: C7 1.335
C11: C3 1.518, C12 1.395, C18 1.392
C12: C11 1.395, C13 1.386, H25 1.082
C13: C12 1.386, C14 1.396, H26 1.081
C14: C13 1.396, C15 1.435, C17 1.395
C15: C14 1.435, N16 1.158
N16: C15 1.158
C17: C14 1.395, C18 1.389, H27 1.080
C18: C11 1.392, C17 1.389, H28 1.079

Triple bond: C15#N16
Aromatic bonds: C11:C12, C11:C18, C12:C13, C13:C14, C14:C17, C17:C18

SMILES: CO[C@@](O)(COC(F)(F)F)c1ccc(C#N)cc1

| atom | x (Å) | y (Å) | z (Å) |
| --- | --- | --- | --- |
| Si1 | 0.549 | 1.960 | 0.388 |
| C2 | -0.027 | 0.235 | 0.822 |
| C3 | 0.767 | -0.901 | 0.198 |
| C4 | -0.256 | -1.320 | -0.564 |
| S5 | -0.538 | -2.549 | -1.766 |
| C6 | -1.228 | -0.285 | -0.049 |
| H7 | 1.876 | 2.235 | 0.978 |
| H8 | -0.407 | 2.971 | 0.889 |
| H9 | 0.640 | 2.066 | -1.083 |
| H10 | -0.201 | 0.131 | 1.896 |
| H11 | 1.791 | -1.226 | 0.316 |
| H12 | 0.702 | -3.048 | -1.757 |
| H13 | -2.061 | -0.680 | 0.530 |
| H14 | -1.605 | 0.413 | -0.799 |

Bonds of each atom but hydrogen, with their lengths:
Si1: C2 1.870, H7 1.478, H8 1.479, H9 1.478
C2: Si1 1.870, C3 1.520, C6 1.572, H10 1.093
C3: C2 1.520, C4 1.343, H11 1.081
C4: C3 1.343, S5 1.742, C6 1.510
S5: C4 1.742, H12 1.337
C6: C2 1.572, C4 1.510, H13 1.089, H14 1.092

Double bond: C3=C4

SMILES: [SiH3][C@@H]1C=C(S)C1

| atom | x (Å) | y (Å) | z (Å) |
| --- | --- | --- | --- |
| C1 | 0.241 | -1.694 | -0.968 |
| C2 | -0.014 | -0.232 | -0.696 |
| N3 | -1.434 | 0.139 | -0.485 |
| O4 | -2.144 | -0.807 | -0.242 |
| S5 | 0.885 | 0.224 | 0.851 |
| C6 | 0.301 | 1.918 | 1.010 |
| O7 | 0.274 | -0.555 | 1.946 |
| H8 | 1.298 | -1.852 | -1.170 |
| H9 | -0.054 | -2.292 | -0.110 |
| H10 | -0.337 | -2.018 | -1.831 |
| H11 | 0.370 | 0.444 | -1.462 |
| H12 | 0.552 | 2.474 | 0.108 |
| H13 | -0.770 | 1.921 | 1.186 |
| H14 | 0.832 | 2.331 | 1.864 |

Bonds of each atom but hydrogen, with their lengths:
C1: C2 1.509, H8 1.088, H9 1.087, H10 1.088
C2: C1 1.509, N3 1.483, S5 1.846, H11 1.091
N3: C2 1.483, O4 1.208
O4: N3 1.208
S5: C2 1.846, C6 1.799, O7 1.476
C6: S5 1.799, H12 1.089, H13 1.085, H14 1.087
O7: S5 1.476

Double bonds: N3=O4, S5=O7

SMILES: C[C@@H](N=O)[S@@](C)=O